Computed positions (Å), molecules relaxed and distorted. Atoms in the order of the SMILES, hydrogens last

## [SiH3]/C=C/C=C\C=C/S

Relaxed:
atom	x (Å)	y (Å)	z (Å)
Si1	-3.73	0.40	-0.71
C2	-2.29	0.76	0.39
C3	-1.04	0.32	0.13
C4	0.09	0.60	0.99
C5	1.36	0.19	0.79
C6	1.84	-0.62	-0.31
C7	3.12	-0.99	-0.46
S8	4.41	-0.55	0.66
H9	-4.33	1.64	-1.24
H10	-4.79	-0.33	0.02
H11	-3.26	-0.44	-1.84
H12	-2.43	1.36	1.28
H13	-0.87	-0.28	-0.75
H14	-0.12	1.20	1.87
H15	2.10	0.49	1.53
H16	1.14	-0.94	-1.06
H17	3.42	-1.60	-1.30
H18	5.37	-1.21	0.02

0.55 eV higher:
atom	x (Å)	y (Å)	z (Å)
Si1	-3.73	0.40	-0.71
C2	-2.29	0.76	0.39
C3	-1.04	0.32	0.13
C4	0.09	0.60	0.99
C5	1.36	0.19	0.79
C6	1.84	-0.62	-0.31
C7	3.12	-0.99	-0.46
S8	4.41	-0.55	0.66
H9	-4.33	1.64	-1.24
H10	-4.79	-0.33	0.02
H11	-3.26	-0.44	-1.84
H12	-2.43	1.36	1.28
H13	-0.87	-0.28	-0.75
H14	-0.12	1.20	1.87
H15	2.25	0.55	1.68
H16	1.14	-0.94	-1.06
H17	3.42	-1.60	-1.30
H18	5.37	-1.21	0.02

## COC[C@@H](N=O)c1ccccc1

0.49 eV higher:
atom	x (Å)	y (Å)	z (Å)
C1	3.50	0.90	1.55
O2	2.34	1.36	0.87
C3	1.39	0.40	0.65
C4	0.28	0.97	-0.20
N5	0.90	1.23	-1.55
O6	0.73	2.35	-1.92
C7	-0.82	0.02	-0.37
C8	-0.64	-1.26	-0.97
C9	-1.76	-2.04	-1.16
C10	-3.03	-1.73	-0.76
C11	-3.20	-0.50	-0.14
C12	-2.13	0.33	0.03
H13	3.97	0.07	0.96
H14	4.17	1.70	1.62
H15	3.23	0.54	2.48
H16	0.98	0.01	1.64
H17	1.82	-0.51	0.14
H18	-0.02	1.92	0.23
H19	0.30	-1.51	-1.35
H20	-1.57	-3.09	-1.64
H21	-3.84	-2.42	-0.83
H22	-4.19	-0.21	0.19
H23	-2.28	1.33	0.49

Relaxed:
atom	x (Å)	y (Å)	z (Å)
C1	3.49	0.89	1.53
O2	2.36	1.38	0.84
C3	1.39	0.38	0.66
C4	0.29	0.97	-0.19
N5	0.88	1.23	-1.55
O6	0.72	2.36	-1.93
C7	-0.86	0.02	-0.38
C8	-0.67	-1.23	-0.99
C9	-1.74	-2.10	-1.16
C10	-3.01	-1.73	-0.73
C11	-3.21	-0.49	-0.13
C12	-2.14	0.38	0.03
H13	3.97	0.07	0.98
H14	4.19	1.71	1.64
H15	3.21	0.52	2.53
H16	0.98	0.05	1.62
H17	1.82	-0.49	0.15
H18	-0.05	1.92	0.22
H19	0.31	-1.51	-1.34
H20	-1.58	-3.06	-1.63
H21	-3.84	-2.41	-0.86
H22	-4.20	-0.20	0.20
H23	-2.30	1.35	0.49

## O=C([SiH3])Cc1ccco1

Relaxed:
atom	x (Å)	y (Å)	z (Å)
O1	-3.06	0.29	0.74
C2	-1.85	0.38	0.70
Si3	-0.76	-0.35	2.11
C4	-1.16	1.07	-0.47
C5	0.10	0.38	-0.84
C6	1.41	0.66	-0.66
C7	2.14	-0.47	-1.14
C8	1.21	-1.36	-1.57
O9	-0.04	-0.86	-1.39
H10	0.17	0.69	2.58
H11	-1.67	-0.76	3.19
H12	0.01	-1.51	1.60
H13	-1.86	1.13	-1.31
H14	-0.92	2.09	-0.15
H15	1.81	1.57	-0.24
H16	3.21	-0.61	-1.16
H17	1.27	-2.34	-2.01

2.89 eV higher:
atom	x (Å)	y (Å)	z (Å)
O1	-3.10	0.40	0.71
C2	-1.83	0.37	0.63
Si3	-0.78	-0.31	2.11
C4	-1.21	1.13	-0.52
C5	-0.03	0.37	-0.88
C6	1.33	0.64	-0.65
C7	2.12	-0.43	-1.01
C8	1.21	-1.34	-1.68
O9	0.04	-0.83	-1.49
H10	0.15	0.73	2.55
H11	-1.61	-0.75	3.15
H12	0.00	-1.49	1.62
H13	-1.65	1.14	-1.38
H14	-0.93	2.00	-0.09
H15	1.82	1.57	-0.33
H16	3.26	-0.66	-1.26
H17	1.17	-2.19	-2.00

## FC(F)(F)/C=C\c1cccc(C(F)(F)F)c1

0.34 eV higher:
atom	x (Å)	y (Å)	z (Å)
F1	1.35	-2.76	-3.47
C2	1.02	-1.63	-2.83
F3	1.90	-1.47	-1.83
F4	1.20	-0.58	-3.65
C5	-0.39	-1.73	-2.34
C6	-0.95	-1.14	-1.30
C7	-0.37	-0.10	-0.36
C8	0.53	0.87	-0.77
C9	1.02	1.83	0.16
C10	0.57	1.78	1.45
C11	-0.30	0.78	1.87
C12	-0.82	0.74	3.25
F13	-1.02	-0.49	3.67
F14	-1.96	1.47	3.40
F15	0.12	1.28	4.13
C16	-0.84	-0.10	0.97
H17	-1.00	-2.42	-2.94
H18	-2.01	-1.39	-1.10
H19	0.78	0.90	-1.80
H20	1.66	2.57	-0.17
H21	0.99	2.48	2.15
H22	-1.50	-0.88	1.29

Relaxed:
atom	x (Å)	y (Å)	z (Å)
F1	1.35	-2.74	-3.47
C2	1.01	-1.63	-2.79
F3	1.89	-1.49	-1.80
F4	1.19	-0.60	-3.64
C5	-0.41	-1.74	-2.33
C6	-0.97	-1.11	-1.29
C7	-0.39	-0.11	-0.37
C8	0.51	0.88	-0.78
C9	1.00	1.80	0.13
C10	0.61	1.76	1.46
C11	-0.30	0.79	1.87
C12	-0.79	0.77	3.29
F13	-1.06	-0.48	3.71
F14	-1.92	1.47	3.43
F15	0.10	1.29	4.13
C16	-0.81	-0.13	0.96
H17	-1.00	-2.43	-2.91
H18	-1.99	-1.37	-1.07
H19	0.81	0.93	-1.81
H20	1.70	2.56	-0.20
H21	0.99	2.47	2.18
H22	-1.52	-0.88	1.29

## C=C(C)C[C@@H](C=O)N=O

Relaxed:
atom	x (Å)	y (Å)	z (Å)
C1	-1.70	0.59	-0.72
C2	-0.42	0.41	-1.05
C3	0.11	0.81	-2.39
C4	0.62	-0.19	-0.13
C5	0.14	-0.54	1.25
C6	1.15	-1.35	2.05
O7	2.15	-1.82	1.58
N8	-0.12	0.70	2.05
O9	-0.83	0.50	3.00
H10	-2.39	1.02	-1.42
H11	-2.10	0.32	0.25
H12	0.56	-0.05	-2.90
H13	-0.67	1.21	-3.03
H14	0.89	1.56	-2.29
H15	1.05	-1.08	-0.60
H16	1.45	0.52	-0.03
H17	-0.79	-1.13	1.25
H18	0.89	-1.47	3.12

0.28 eV higher:
atom	x (Å)	y (Å)	z (Å)
C1	-1.70	0.60	-0.70
C2	-0.38	0.42	-1.00
C3	0.13	0.78	-2.39
C4	0.64	-0.20	-0.09
C5	0.16	-0.56	1.22
C6	1.17	-1.34	2.04
O7	2.17	-1.83	1.58
N8	-0.14	0.70	2.07
O9	-0.84	0.50	3.00
H10	-2.39	1.02	-1.44
H11	-2.08	0.31	0.30
H12	0.60	-0.07	-2.88
H13	-0.64	1.24	-3.05
H14	0.85	1.57	-2.26
H15	1.02	-1.04	-0.61
H16	1.43	0.53	-0.02
H17	-0.79	-1.15	1.26
H18	0.88	-1.47	3.11

## C=C[C@@H](OC(=O)CN(C)C)N(C)C

Relaxed:
atom	x (Å)	y (Å)	z (Å)
C1	-2.77	-2.00	-0.43
C2	-2.62	-0.91	-1.19
C3	-1.44	0.01	-1.16
O4	-0.42	-0.58	-0.30
C5	0.11	0.19	0.66
O6	-0.23	1.32	0.90
C7	1.20	-0.57	1.40
N8	1.81	0.08	2.52
C9	2.59	1.25	2.17
C10	0.89	0.33	3.62
N11	-0.94	0.28	-2.47
C12	-0.46	-0.90	-3.18
C13	0.06	1.34	-2.48
H14	-3.67	-2.59	-0.49
H15	-2.00	-2.31	0.26
H16	-3.39	-0.62	-1.89
H17	-1.72	0.96	-0.71
H18	1.96	-0.83	0.66
H19	0.76	-1.52	1.72
H20	3.15	1.57	3.04
H21	3.30	0.99	1.39
H22	1.97	2.09	1.83
H23	1.46	0.66	4.49
H24	0.14	1.09	3.38
H25	0.38	-0.59	3.88
H26	-1.22	-1.67	-3.17
H27	-0.27	-0.62	-4.22
H28	0.46	-1.30	-2.75
H29	0.26	1.62	-3.51
H30	1.00	1.03	-2.02
H31	-0.32	2.21	-1.95

2.82 eV higher:
atom	x (Å)	y (Å)	z (Å)
C1	-2.79	-1.99	-0.40
C2	-2.54	-0.87	-1.25
C3	-1.41	-0.03	-1.16
O4	-0.37	-0.64	-0.26
C5	0.15	0.16	0.65
O6	-0.19	1.30	0.93
C7	1.17	-0.65	1.43
N8	1.86	0.08	2.54
C9	2.61	1.19	2.19
C10	0.86	0.28	3.58
N11	-0.93	0.34	-2.43
C12	-0.52	-0.94	-3.07
C13	0.02	1.34	-2.48
H14	-3.66	-2.70	-0.50
H15	-1.97	-2.28	0.15
H16	-3.40	-0.54	-1.90
H17	-1.71	0.96	-0.73
H18	2.01	-0.80	0.64
H19	0.76	-1.46	1.65
H20	3.13	1.56	3.02
H21	3.23	0.90	1.37
H22	1.97	2.11	1.79
H23	1.48	0.62	4.57
H24	0.12	1.09	3.41
H25	0.35	-0.61	3.85
H26	-1.22	-1.70	-3.11
H27	-0.31	-0.66	-4.26
H28	0.48	-1.21	-2.76
H29	0.28	1.65	-3.53
H30	1.05	1.00	-2.04
H31	-0.31	2.28	-1.93

## CC(C)(C)Cc1cccc(C=[N+]=[N-])c1

0.52 eV higher:
atom	x (Å)	y (Å)	z (Å)
C1	-2.99	0.61	1.36
C2	-1.87	0.26	0.42
C3	-2.22	0.76	-0.96
C4	-1.68	-1.30	0.39
C5	-0.59	0.90	0.95
C6	0.64	0.68	0.08
C7	0.99	1.54	-0.91
C8	2.11	1.35	-1.69
C9	2.89	0.24	-1.48
C10	2.60	-0.63	-0.40
C11	3.50	-1.74	-0.19
N12	3.22	-2.63	0.74
N13	2.95	-3.35	1.63
C14	1.49	-0.42	0.36
H15	-3.95	0.20	1.09
H16	-3.14	1.69	1.43
H17	-2.74	0.24	2.37
H18	-1.46	0.49	-1.70
H19	-2.33	1.86	-0.96
H20	-3.15	0.34	-1.30
H21	-2.68	-1.78	0.06
H22	-1.49	-1.68	1.33
H23	-0.92	-1.61	-0.34
H24	-0.79	1.99	1.00
H25	-0.40	0.52	1.98
H26	0.35	2.45	-1.12
H27	2.37	2.01	-2.49
H28	3.80	0.09	-2.07
H29	4.38	-2.02	-0.72
H30	1.18	-1.10	1.17

Relaxed:
atom	x (Å)	y (Å)	z (Å)
C1	-3.00	0.61	1.39
C2	-1.88	0.24	0.42
C3	-2.23	0.76	-0.97
C4	-1.72	-1.27	0.38
C5	-0.59	0.91	0.94
C6	0.65	0.69	0.10
C7	0.98	1.56	-0.93
C8	2.11	1.33	-1.71
C9	2.92	0.24	-1.46
C10	2.61	-0.65	-0.42
C11	3.49	-1.78	-0.18
N12	3.21	-2.63	0.77
N13	2.92	-3.34	1.61
C14	1.47	-0.40	0.35
H15	-3.94	0.15	1.07
H16	-3.14	1.69	1.43
H17	-2.78	0.25	2.40
H18	-1.46	0.50	-1.70
H19	-2.35	1.84	-0.97
H20	-3.17	0.31	-1.31
H21	-2.65	-1.74	0.06
H22	-1.47	-1.67	1.37
H23	-0.94	-1.57	-0.32
H24	-0.77	1.99	1.01
H25	-0.40	0.55	1.95
H26	0.36	2.42	-1.13
H27	2.36	2.02	-2.51
H28	3.80	0.06	-2.07
H29	4.38	-1.99	-0.74
H30	1.23	-1.07	1.17